## Calculated conformers (isolated molecules, atoms numbered as in the SMILES, hydrogens last, machine-learned potential, ±0.1 kcal/mol)

### C=C[C@H](OC(=O)CP(C)C)C(F)(F)F

| conformer | shape | energy above the lowest (kcal/mol) |
| --- | --- | --- |
| 1 | C1-C2-C3-O4 -116°; C2-C3-O4-C5 93°; C3-O4-C5-O6 1°; O4-C5-C7-P8 98°; C5-C7-P8-C9 57° | 0.00 |
| 2 | C1-C2-C3-O4 -115°; C2-C3-O4-C5 89°; C3-O4-C5-O6 1°; O4-C5-C7-P8 95°; C5-C7-P8-C9 -47° | 0.03 |
| 3 | C1-C2-C3-O4 -128°; C2-C3-O4-C5 134°; C3-O4-C5-O6 1°; O4-C5-C7-P8 -90°; C5-C7-P8-C9 -43° | 0.45 |
| 4 | C1-C2-C3-O4 -7°; C2-C3-O4-C5 109°; C3-O4-C5-O6 3°; O4-C5-C7-P8 93°; C5-C7-P8-C9 178° | 0.93 |
| 5 | C1-C2-C3-O4 124°; C2-C3-O4-C5 131°; C3-O4-C5-O6 1°; O4-C5-C7-P8 -91°; C5-C7-P8-C9 59° | 2.21 |

### C=C[C@H](OC(=O)CP(C)C)[C@H]1CO1

| conformer | shape | energy above the lowest (kcal/mol) |
| --- | --- | --- |
| 1 | C1-C2-C3-O4 -120°; C2-C3-O4-C5 160°; C3-O4-C5-O6 0°; O4-C5-C7-P8 -92°; C5-C7-P8-C9 50° | 0.00 |
| 2 | C1-C2-C3-O4 -131°; C2-C3-O4-C5 151°; C3-O4-C5-O6 -10°; O4-C5-C7-P8 -77°; C5-C7-P8-C9 -68° | 0.08 |
| 3 | C1-C2-C3-O4 -3°; C2-C3-O4-C5 153°; C3-O4-C5-O6 -4°; O4-C5-C7-P8 -94°; C5-C7-P8-C9 -178° | 0.75 |
| 4 | C1-C2-C3-O4 130°; C2-C3-O4-C5 84°; C3-O4-C5-O6 -2°; O4-C5-C7-P8 -97°; C5-C7-P8-C9 39° | 0.84 |
| 5 | C1-C2-C3-O4 -2°; C2-C3-O4-C5 154°; C3-O4-C5-O6 -2°; O4-C5-C7-P8 -74°; C5-C7-P8-C9 87° | 1.12 |

### C=C[C@H](OC(=O)CP(C)C)OC(F)(F)F

| conformer | shape | energy above the lowest (kcal/mol) |
| --- | --- | --- |
| 1 | C1-C2-C3-O4 -123°; C2-C3-O4-C5 159°; C3-O4-C5-O6 -5°; O4-C5-C7-P8 -93°; C5-C7-P8-C9 52° | 0.00 |
| 2 | C1-C2-C3-O4 -119°; C2-C3-O4-C5 129°; C3-O4-C5-O6 -4°; O4-C5-C7-P8 -84°; C5-C7-P8-C9 -170° | 0.59 |
| 3 | C1-C2-C3-O4 -10°; C2-C3-O4-C5 131°; C3-O4-C5-O6 -4°; O4-C5-C7-P8 -84°; C5-C7-P8-C9 -171° | 0.74 |
| 4 | C1-C2-C3-O4 -15°; C2-C3-O4-C5 121°; C3-O4-C5-O6 -4°; O4-C5-C7-P8 59°; C5-C7-P8-C9 167° | 0.82 |
| 5 | C1-C2-C3-O4 124°; C2-C3-O4-C5 92°; C3-O4-C5-O6 -1°; O4-C5-C7-P8 96°; C5-C7-P8-C9 77° | 1.20 |

### C=C[C@H](OC(=O)CP(C)C)S(C)(=O)=O

| conformer | shape | energy above the lowest (kcal/mol) |
| --- | --- | --- |
| 1 | C1-C2-C3-O4 -2°; C2-C3-O4-C5 142°; C3-O4-C5-O6 -11°; O4-C5-C7-P8 -71°; C5-C7-P8-C9 -169° | 0.00 |
| 2 | C1-C2-C3-O4 -135°; C2-C3-O4-C5 142°; C3-O4-C5-O6 -1°; O4-C5-C7-P8 -77°; C5-C7-P8-C9 84° | 1.47 |
| 3 | C1-C2-C3-O4 -152°; C2-C3-O4-C5 144°; C3-O4-C5-O6 -11°; O4-C5-C7-P8 -72°; C5-C7-P8-C9 -170° | 1.54 |
| 4 | C1-C2-C3-O4 -129°; C2-C3-O4-C5 138°; C3-O4-C5-O6 0°; O4-C5-C7-P8 -90°; C5-C7-P8-C9 -41° | 1.58 |
| 5 | C1-C2-C3-O4 -4°; C2-C3-O4-C5 121°; C3-O4-C5-O6 -13°; O4-C5-C7-P8 78°; C5-C7-P8-C9 -73° | 2.42 |

### C=C[C@H](OC(=O)CS(C)(=O)=O)C(F)(F)F

| conformer | shape | energy above the lowest (kcal/mol) |
| --- | --- | --- |
| 1 | C1-C2-C3-O4 -125°; C2-C3-O4-C5 126°; C3-O4-C5-O6 2°; O4-C5-C7-S8 107°; C5-C7-S8-C9 70° | 0.00 |
| 2 | C1-C2-C3-O4 -127°; C2-C3-O4-C5 133°; C3-O4-C5-O6 2°; O4-C5-C7-S8 109°; C5-C7-S8-C9 71° | 0.02 |
| 3 | C1-C2-C3-O4 -126°; C2-C3-O4-C5 139°; C3-O4-C5-O6 -2°; O4-C5-C7-S8 -101°; C5-C7-S8-C9 -67° | 0.68 |
| 4 | C1-C2-C3-O4 -1°; C2-C3-O4-C5 136°; C3-O4-C5-O6 -2°; O4-C5-C7-S8 -102°; C5-C7-S8-C9 -67° | 0.93 |

### C=C[C@H](OC(=O)CS(C)(=O)=O)C(N)=O

| conformer | shape | energy above the lowest (kcal/mol) |
| --- | --- | --- |
| 1 | C1-C2-C3-O4 -130°; C2-C3-O4-C5 162°; C3-O4-C5-O6 -1°; O4-C5-C7-S8 -96°; C5-C7-S8-C9 -67°; hydrogen bond N13-H···O10 2.07 Å | 0.00 |
| 2 | C1-C2-C3-O4 -110°; C2-C3-O4-C5 93°; C3-O4-C5-O6 -5°; O4-C5-C7-S8 -63°; C5-C7-S8-C9 -171°; hydrogen bond N13-H···O10 2.16 Å | 3.06 |